Bond strengths (calculated, gas phase, 298.15 K, from a machine-learned potential, ±2 kJ/mol)

O=C(O)C([SiH3])C[SiH3]:

{"bond": "O-H", "radicals_formed": "[O]C(=O)C([SiH3])C[SiH3] + [H]", "bond_dissociation_enthalpy_kj_per_mol": 455}
{"bond": "C-O", "radicals_formed": "O=[C]C([SiH3])C[SiH3] + [OH]", "bond_dissociation_enthalpy_kj_per_mol": 452}
{"bond": "C-H", "radicals_formed": "O=C(O)C([SiH3])[CH][SiH3] + [H]", "bond_dissociation_enthalpy_kj_per_mol": 393}
{"bond": "Si-H", "radicals_formed": "O=C(O)C([SiH2])C[SiH3] + [H]", "bond_dissociation_enthalpy_kj_per_mol": 387}
{"bond": "Si-H", "radicals_formed": "O=C(O)C([SiH3])C[SiH2] + [H]", "bond_dissociation_enthalpy_kj_per_mol": 387}
{"bond": "C-H", "radicals_formed": "O=C(O)[C]([SiH3])C[SiH3] + [H]", "bond_dissociation_enthalpy_kj_per_mol": 366}
{"bond": "C-C", "radicals_formed": "O=[C]O + [SiH3][CH]C[SiH3]", "bond_dissociation_enthalpy_kj_per_mol": 360}
{"bond": "C-Si", "radicals_formed": "[CH2]C([SiH3])C(=O)O + [SiH3]", "bond_dissociation_enthalpy_kj_per_mol": 344}
{"bond": "C-C", "radicals_formed": "O=C(O)[CH][SiH3] + [CH2][SiH3]", "bond_dissociation_enthalpy_kj_per_mol": 332}
{"bond": "C-Si", "radicals_formed": "O=C(O)[CH]C[SiH3] + [SiH3]", "bond_dissociation_enthalpy_kj_per_mol": 311}

C=C(C)CNC(=O)CC(C)(C)C:

{"bond": "C-H", "radicals_formed": "[CH]=C(C)CNC(=O)CC(C)(C)C + [H]", "bond_dissociation_enthalpy_kj_per_mol": 469}
{"bond": "N-H", "radicals_formed": "C=C(C)C[N]C(=O)CC(C)(C)C + [H]", "bond_dissociation_enthalpy_kj_per_mol": 452}
{"bond": "C-H", "radicals_formed": "[CH2]C(C)(C)CC(=O)NCC(=C)C + [H]", "bond_dissociation_enthalpy_kj_per_mol": 429}
{"bond": "C-C", "radicals_formed": "C=[C]CNC(=O)CC(C)(C)C + [CH3]", "bond_dissociation_enthalpy_kj_per_mol": 422}
{"bond": "C-N", "radicals_formed": "C=C(C)C[NH] + CC(C)(C)C[C]=O", "bond_dissociation_enthalpy_kj_per_mol": 404}
{"bond": "C-H", "radicals_formed": "C=C(C)CNC(=O)[CH]C(C)(C)C + [H]", "bond_dissociation_enthalpy_kj_per_mol": 397}
{"bond": "C-C", "radicals_formed": "C=[C]C + [CH2]NC(=O)CC(C)(C)C", "bond_dissociation_enthalpy_kj_per_mol": 386}
{"bond": "C-H", "radicals_formed": "[CH2]C(=C)CNC(=O)CC(C)(C)C + [H]", "bond_dissociation_enthalpy_kj_per_mol": 371}
{"bond": "C-C", "radicals_formed": "C=C(C)CN[C]=O + [CH2]C(C)(C)C", "bond_dissociation_enthalpy_kj_per_mol": 367}
{"bond": "C-C", "radicals_formed": "C=C(C)CNC(=O)C[C](C)C + [CH3]", "bond_dissociation_enthalpy_kj_per_mol": 361}
{"bond": "C-C", "radicals_formed": "[CH2]C(=O)NCC(=C)C + C[C](C)C", "bond_dissociation_enthalpy_kj_per_mol": 348}
{"bond": "C-N", "radicals_formed": "[CH2]C(=C)C + CC(C)(C)CC([NH])=O", "bond_dissociation_enthalpy_kj_per_mol": 347}
{"bond": "C-H", "radicals_formed": "C=C(C)[CH]NC(=O)CC(C)(C)C + [H]", "bond_dissociation_enthalpy_kj_per_mol": 341}

CC(C)N1CCC(C=O)CC1=O:

{"bond": "C-H", "radicals_formed": "[CH2]C(C)N1CCC(C=O)CC1=O + [H]", "bond_dissociation_enthalpy_kj_per_mol": 424}
{"bond": "C-H", "radicals_formed": "CC(C)N1C[CH]C(C=O)CC1=O + [H]", "bond_dissociation_enthalpy_kj_per_mol": 417}
{"bond": "C-H", "radicals_formed": "C[C](C)N1CCC(C=O)CC1=O + [H]", "bond_dissociation_enthalpy_kj_per_mol": 402}
{"bond": "C-H", "radicals_formed": "CC(C)N1CCC(C=O)[CH]C1=O + [H]", "bond_dissociation_enthalpy_kj_per_mol": 392}
{"bond": "C-N", "radicals_formed": "C[CH]C + O=CC1CC[N]C(=O)C1", "bond_dissociation_enthalpy_kj_per_mol": 385}
{"bond": "C-H", "radicals_formed": "CC(C)N1[CH]CC(C=O)CC1=O + [H]", "bond_dissociation_enthalpy_kj_per_mol": 379}
{"bond": "C-H", "radicals_formed": "CC(C)N1CCC([C]=O)CC1=O + [H]", "bond_dissociation_enthalpy_kj_per_mol": 375}
{"bond": "C-H", "radicals_formed": "CC(C)N1CC[C](C=O)CC1=O + [H]", "bond_dissociation_enthalpy_kj_per_mol": 362}
{"bond": "C-C", "radicals_formed": "[CH3] + C[CH]N1CCC(C=O)CC1=O", "bond_dissociation_enthalpy_kj_per_mol": 349}
{"bond": "C-C", "radicals_formed": "CC(C)N1CC[CH]CC1=O + [CH]=O", "bond_dissociation_enthalpy_kj_per_mol": 339}

CC(=O)CC(=O)c1cccc(C)c1:

{"bond": "C-H", "radicals_formed": "CC(=O)CC(=O)c1[c]ccc(C)c1 + [H]", "bond_dissociation_enthalpy_kj_per_mol": 473}
{"bond": "C-H", "radicals_formed": "CC(=O)CC(=O)c1c[c]cc(C)c1 + [H]", "bond_dissociation_enthalpy_kj_per_mol": 471}
{"bond": "C-H", "radicals_formed": "CC(=O)CC(=O)c1cc[c]c(C)c1 + [H]", "bond_dissociation_enthalpy_kj_per_mol": 471}
{"bond": "C-H", "radicals_formed": "CC(=O)CC(=O)c1[c]c(C)ccc1 + [H]", "bond_dissociation_enthalpy_kj_per_mol": 470}
{"bond": "C-C", "radicals_formed": "CC(=O)CC(=O)c1c[c]ccc1 + [CH3]", "bond_dissociation_enthalpy_kj_per_mol": 433}
{"bond": "C-C", "radicals_formed": "CC(=O)C[C]=O + Cc1c[c]ccc1", "bond_dissociation_enthalpy_kj_per_mol": 415}
{"bond": "C-H", "radicals_formed": "[CH2]C(=O)CC(=O)c1cccc(C)c1 + [H]", "bond_dissociation_enthalpy_kj_per_mol": 402}
{"bond": "C-H", "radicals_formed": "CC(=O)[CH]C(=O)c1cccc(C)c1 + [H]", "bond_dissociation_enthalpy_kj_per_mol": 386}
{"bond": "C-H", "radicals_formed": "[CH2]c1cccc(C(=O)CC(C)=O)c1 + [H]", "bond_dissociation_enthalpy_kj_per_mol": 376}
{"bond": "C-C", "radicals_formed": "[CH3] + Cc1cccc(C(=O)C[C]=O)c1", "bond_dissociation_enthalpy_kj_per_mol": 360}
{"bond": "C-C", "radicals_formed": "[CH2]C(C)=O + Cc1cccc([C]=O)c1", "bond_dissociation_enthalpy_kj_per_mol": 326}
{"bond": "C-C", "radicals_formed": "C[C]=O + [CH2]C(=O)c1cccc(C)c1", "bond_dissociation_enthalpy_kj_per_mol": 325}

C=CC(C)C[N+](=O)[O-]:

{"bond": "C-H", "radicals_formed": "[CH]=CC(C)C[N+](=O)[O-] + [H]", "bond_dissociation_enthalpy_kj_per_mol": 468}
{"bond": "C-H", "radicals_formed": "C=[C]C(C)C[N+](=O)[O-] + [H]", "bond_dissociation_enthalpy_kj_per_mol": 454}
{"bond": "C-H", "radicals_formed": "[CH2]C(C=C)C[N+](=O)[O-] + [H]", "bond_dissociation_enthalpy_kj_per_mol": 428}
{"bond": "C-C", "radicals_formed": "[CH]=C + C[CH]C[N+](=O)[O-]", "bond_dissociation_enthalpy_kj_per_mol": 414}
{"bond": "C-H", "radicals_formed": "C=CC(C)[CH][N+](=O)[O-] + [H]", "bond_dissociation_enthalpy_kj_per_mol": 409}
{"bond": "C-H", "radicals_formed": "C=C[C](C)C[N+](=O)[O-] + [H]", "bond_dissociation_enthalpy_kj_per_mol": 352}
{"bond": "C-C", "radicals_formed": "C=C[CH]C[N+](=O)[O-] + [CH3]", "bond_dissociation_enthalpy_kj_per_mol": 320}
{"bond": "C-C", "radicals_formed": "C=C[CH]C + [CH2][N+](=O)[O-]", "bond_dissociation_enthalpy_kj_per_mol": 314}
{"bond": "C-N", "radicals_formed": "[CH2]C(C)C=C + O=[N+][O-]", "bond_dissociation_enthalpy_kj_per_mol": 262}

CC(C)(CC=O)S(C)(=O)=O:

{"bond": "C-H", "radicals_formed": "[CH2]S(=O)(=O)C(C)(C)CC=O + [H]", "bond_dissociation_enthalpy_kj_per_mol": 436}
{"bond": "C-H", "radicals_formed": "[CH2]C(C)(CC=O)S(C)(=O)=O + [H]", "bond_dissociation_enthalpy_kj_per_mol": 422}
{"bond": "C-H", "radicals_formed": "CC(C)([CH]C=O)S(C)(=O)=O + [H]", "bond_dissociation_enthalpy_kj_per_mol": 389}
{"bond": "C-H", "radicals_formed": "CC(C)(C[C]=O)S(C)(=O)=O + [H]", "bond_dissociation_enthalpy_kj_per_mol": 374}
{"bond": "C-C", "radicals_formed": "[CH3] + C[C](CC=O)S(C)(=O)=O", "bond_dissociation_enthalpy_kj_per_mol": 359}
{"bond": "C-C", "radicals_formed": "[CH2]C(C)(C)S(C)(=O)=O + [CH]=O", "bond_dissociation_enthalpy_kj_per_mol": 342}
{"bond": "C-C", "radicals_formed": "C[C](C)S(C)(=O)=O + [CH2]C=O", "bond_dissociation_enthalpy_kj_per_mol": 332}
{"bond": "C-S", "radicals_formed": "CC(C)(CC=O)[S](=O)=O + [CH3]", "bond_dissociation_enthalpy_kj_per_mol": 293}
{"bond": "C-S", "radicals_formed": "C[C](C)CC=O + C[S](=O)=O", "bond_dissociation_enthalpy_kj_per_mol": 289}

CC(=O)NC(C)(C)CC(C)C:

{"bond": "N-H", "radicals_formed": "CC(=O)[N]C(C)(C)CC(C)C + [H]", "bond_dissociation_enthalpy_kj_per_mol": 446}
{"bond": "C-H", "radicals_formed": "[CH2]C(C)(CC(C)C)NC(C)=O + [H]", "bond_dissociation_enthalpy_kj_per_mol": 430}
{"bond": "C-H", "radicals_formed": "[CH2]C(C)CC(C)(C)NC(C)=O + [H]", "bond_dissociation_enthalpy_kj_per_mol": 422}
{"bond": "C-H", "radicals_formed": "CC(=O)NC(C)(C)[CH]C(C)C + [H]", "bond_dissociation_enthalpy_kj_per_mol": 416}
{"bond": "C-H", "radicals_formed": "[CH2]C(=O)NC(C)(C)CC(C)C + [H]", "bond_dissociation_enthalpy_kj_per_mol": 412}
{"bond": "C-N", "radicals_formed": "C[C]=O + CC(C)CC(C)(C)[NH]", "bond_dissociation_enthalpy_kj_per_mol": 396}
{"bond": "C-H", "radicals_formed": "C[C](C)CC(C)(C)NC(C)=O + [H]", "bond_dissociation_enthalpy_kj_per_mol": 395}
{"bond": "C-N", "radicals_formed": "CC([NH])=O + C[C](C)CC(C)C", "bond_dissociation_enthalpy_kj_per_mol": 386}
{"bond": "C-C", "radicals_formed": "[CH3] + CC(C)CC(C)(C)N[C]=O", "bond_dissociation_enthalpy_kj_per_mol": 364}
{"bond": "C-C", "radicals_formed": "[CH2]C(C)(C)NC(C)=O + C[CH]C", "bond_dissociation_enthalpy_kj_per_mol": 364}
{"bond": "C-C", "radicals_formed": "C[CH]CC(C)(C)NC(C)=O + [CH3]", "bond_dissociation_enthalpy_kj_per_mol": 359}
{"bond": "C-C", "radicals_formed": "C[C](CC(C)C)NC(C)=O + [CH3]", "bond_dissociation_enthalpy_kj_per_mol": 345}
{"bond": "C-C", "radicals_formed": "C[C](C)NC(C)=O + [CH2]C(C)C", "bond_dissociation_enthalpy_kj_per_mol": 344}